**Conformers (computed, isolated molecules, atoms numbered as in the SMILES, hydrogens last, ±0.1 kcal/mol)**

C#Cc1c(C(=O)Oc2cc(N)c[nH]2)nn(C=C)c1Cl

conformer: shape | energy above the lowest (kcal/mol)
1: C3-C4-C5-O6 1°; C4-C5-O7-C8 -180°; C5-O7-C8-C9 -180°; C9-C10-N11-H22 -39°; N14-N15-C16-C17 0°; hydrogen bond N13-H···O6 2.05 Å | 0.00
2: C3-C4-C5-O6 180°; C4-C5-O7-C8 180°; C5-O7-C8-C9 -179°; C9-C10-N11-H22 166°; N14-N15-C16-C17 0°; hydrogen bond N13-H···O6 2.05 Å | 0.13
3: C3-C4-C5-O6 178°; C4-C5-O7-C8 180°; C5-O7-C8-C9 -4°; C9-C10-N11-H22 160°; N14-N15-C16-C17 0° | 1.54
4: C3-C4-C5-O6 1°; C4-C5-O7-C8 -180°; C5-O7-C8-C9 -179°; C9-C10-N11-H22 -39°; N14-N15-C16-C17 -180°; hydrogen bond N13-H···O6 2.05 Å | 2.27
5: C3-C4-C5-O6 -179°; C4-C5-O7-C8 180°; C5-O7-C8-C9 180°; C9-C10-N11-H22 -165°; N14-N15-C16-C17 -179°; hydrogen bond N13-H···O6 2.05 Å | 2.44

CP(C)c1ccnc(Oc2ccccc2)n1

1: C1-P2-C4-C5 -34°; N7-C8-O9-C10 176°; C8-O9-C10-C11 -87° | 0.00
2: C1-P2-C4-C5 -130°; N7-C8-O9-C10 178°; C8-O9-C10-C11 99° | 0.21
3: C1-P2-C4-C5 97°; N7-C8-O9-C10 179°; C8-O9-C10-C11 106° | 0.57
4: C1-P2-C4-C5 -143°; N7-C8-O9-C10 1°; C8-O9-C10-C11 -97° | 0.60
5: C1-P2-C4-C5 130°; N7-C8-O9-C10 -5°; C8-O9-C10-C11 -74° | 1.03

CC(=O)N[C@]1(C)C[C@H]2N[C@H](N(C)C)C[C@H]21

1: C1-C2-N4-C5 175°; C2-N4-C5-C6 -67°; N9-C10-N11-C12 -174° | 0.00
2: C1-C2-N4-C5 -179°; C2-N4-C5-C6 69°; N9-C10-N11-C12 65° | 0.41
3: C1-C2-N4-C5 177°; C2-N4-C5-C6 -68°; N9-C10-N11-C12 170° | 0.64
4: C1-C2-N4-C5 -178°; C2-N4-C5-C6 69°; N9-C10-N11-C12 -63° | 1.11
5: C1-C2-N4-C5 -178°; C2-N4-C5-C6 177°; N9-C10-N11-C12 -63° | 1.26

CC(=O)N[C@]1(C)C[C@H]2N[C@H](N(C)C)C[C@@H]21

1: C1-C2-N4-C5 -175°; C2-N4-C5-C6 67°; N9-C10-N11-C12 71° | 0.00
2: C1-C2-N4-C5 175°; C2-N4-C5-C6 -68°; N9-C10-N11-C12 -56° | 0.09
3: C1-C2-N4-C5 175°; C2-N4-C5-C6 -69°; N9-C10-N11-C12 165° | 0.18
4: C1-C2-N4-C5 179°; C2-N4-C5-C6 -70°; N9-C10-N11-C12 165° | 0.20
5: C1-C2-N4-C5 -176°; C2-N4-C5-C6 67°; N9-C10-N11-C12 57° | 0.28